Effects of one substituent (calculated, isolated molecules, 298.15 K, ±0.6 kcal/mol)

**Bond dissociation enthalpy**

| substituent | molecule | product | bond dissociation enthalpy (kcal/mol) |
| --- | --- | --- | --- |
| ethyl | CCc1c[nH]c2cc(C(=O)OC)ccc12 | CCc1c[nH]c2cc(C(=O)OC)[c]cc12 + [H] | 113.9 |
| methylthio | COC(=O)c1ccc2c(SC)c[nH]c2c1 | COC(=O)c1[c]cc2c(SC)c[nH]c2c1 + [H] | 113.9 |
| hydroxymethyl | COC(=O)c1ccc2c(CO)c[nH]c2c1 | COC(=O)c1[c]cc2c(CO)c[nH]c2c1 + [H] | 113.9 |
| dimethylamino | COC(=O)c1ccc2c(N(C)C)c[nH]c2c1 | COC(=O)c1[c]cc2c(N(C)C)c[nH]c2c1 + [H] | 114.0 |
| H | COC(=O)c1ccc2cc[nH]c2c1 | COC(=O)c1[c]cc2cc[nH]c2c1 + [H] | 114.0 |
| mercapto | COC(=O)c1ccc2c(S)c[nH]c2c1 | COC(=O)c1[c]cc2c(S)c[nH]c2c1 + [H] | 114.0 |
| ethynyl | C#Cc1c[nH]c2cc(C(=O)OC)ccc12 | C#Cc1c[nH]c2cc(C(=O)OC)[c]cc12 + [H] | 114.0 |
| bromo | COC(=O)c1ccc2c(Br)c[nH]c2c1 | COC(=O)c1[c]cc2c(Br)c[nH]c2c1 + [H] | 114.2 |
| acetamido | COC(=O)c1ccc2c(NC(C)=O)c[nH]c2c1 | COC(=O)c1[c]cc2c(NC(C)=O)c[nH]c2c1 + [H] | 114.2 |
| methylsulfonyl | COC(=O)c1ccc2c(S(C)(=O)=O)c[nH]c2c1 | COC(=O)c1[c]cc2c(S(C)(=O)=O)c[nH]c2c1 + [H] | 114.2 |
| fluoro | COC(=O)c1ccc2c(F)c[nH]c2c1 | COC(=O)c1[c]cc2c(F)c[nH]c2c1 + [H] | 114.2 |
| trifluoromethyl | COC(=O)c1ccc2c(C(F)(F)F)c[nH]c2c1 | COC(=O)c1[c]cc2c(C(F)(F)F)c[nH]c2c1 + [H] | 114.2 |

**Deprotonation enthalpy**

| substituent | molecule | product | deprotonation enthalpy (kcal/mol) |
| --- | --- | --- | --- |
| nitro | O=[N+]([O-])C1CCNCC1 | O=[N+]([O-])[C-]1CCNCC1 | 355.5 |
| formyl | O=CC1CCNCC1 | O=C[C-]1CCNCC1 | 361.9 |
| acetyl | CC(=O)C1CCNCC1 | CC(=O)[C-]1CCNCC1 | 365.7 |
| carboxy | O=C(O)C1CCNCC1 | O=C(O)[C-]1CCNCC1 | 366.3 |
| methylsulfonyl | CS(=O)(=O)C1CCNCC1 | CS(=O)(=O)[C-]1CCNCC1 | 367.4 |
| methoxycarbonyl | COC(=O)C1CCNCC1 | COC(=O)[C-]1CCNCC1 | 369.9 |
| cyano | N#CC1CCNCC1 | N#C[C-]1CCNCC1 | 373.0 |
| carbamoyl | NC(=O)C1CCNCC1 | NC(=O)[C-]1CCNCC1 | 373.2 |

**Hydrogenation of the C#C bond to C=C with [H][H]**

| substituent | molecule | product | reaction enthalpy (kcal/mol) |
| --- | --- | --- | --- |
| nitro | COC(=O)CC#CC[N+](=O)[O-] | COC(=O)CC=CC[N+](=O)[O-] | -44.5 |
| bromo | COC(=O)CC#CCBr | COC(=O)CC=CCBr | -43.7 |
| fluoro | COC(=O)CC#CCF | COC(=O)CC=CCF | -43.6 |
| acetoxy | COC(=O)CC#CCOC(C)=O | COC(=O)CC=CCOC(C)=O | -43.5 |
| mercapto | COC(=O)CC#CCS | COC(=O)CC=CCS | -43.1 |
| methylsulfonyl | COC(=O)CC#CCS(C)(=O)=O | COC(=O)CC=CCS(C)(=O)=O | -42.7 |
| phenyl | COC(=O)CC#CCc1ccccc1 | COC(=O)CC=CCc1ccccc1 | -42.2 |
| benzyl | COC(=O)CC#CCCc1ccccc1 | COC(=O)CC=CCCc1ccccc1 | -40.7 |
| acetyl | COC(=O)CC#CCC(C)=O | COC(=O)CC=CCC(C)=O | -40.5 |
| H | CC#CCC(=O)OC | CC=CCC(=O)OC | -40.4 |
| hydroxymethyl | COC(=O)CC#CCCO | COC(=O)CC=CCCO | -39.9 |
| aminomethyl | COC(=O)CC#CCCN | COC(=O)CC=CCCN | -39.7 |